A relaxed molecule, calculated positions (Å). Atoms in the order of the SMILES, hydrogens last

22
C10H9ClO2
C 2.567 -1.073 2.691
C 1.485 -0.619 1.754
C 1.758 -0.388 0.407
C 0.769 0.069 -0.455
C -0.522 0.291 0.024
C -1.620 0.721 -0.859
O -2.784 0.791 -0.512
C -1.322 1.183 -2.291
O -0.423 1.950 -2.535
C -2.288 0.694 -3.342
Cl -2.075 -1.072 -3.466
C -0.809 0.050 1.371
C 0.186 -0.395 2.223
H 3.048 -0.214 3.159
H 2.161 -1.697 3.484
H 3.334 -1.636 2.163
H 2.756 -0.564 0.028
H 1.005 0.250 -1.493
H -3.315 0.881 -3.043
H -2.052 1.142 -4.300
H -1.815 0.215 1.727
H -0.040 -0.580 3.264

Bonds of each atom but hydrogen, with their lengths:
C1: C2 1.502, H14 1.090, H15 1.088, H16 1.088
C2: C1 1.502, C3 1.394, C13 1.399
C3: C2 1.394, C4 1.389, H17 1.082
C4: C3 1.389, C5 1.395, H18 1.080
C5: C4 1.395, C6 1.473, C12 1.398
C6: C5 1.473, O7 1.217, C8 1.534
O7: C6 1.217
C8: C6 1.534, O9 1.207, C10 1.509
O9: C8 1.207
C10: C8 1.509, Cl11 1.783, H19 1.086, H20 1.084
Cl11: C10 1.783
C12: C5 1.398, C13 1.383, H21 1.080
C13: C2 1.399, C12 1.383, H22 1.081

Double bonds: C6=O7, C8=O9
Aromatic bonds: C2:C3, C2:C13, C3:C4, C4:C5, C5:C12, C12:C13

SMILES: Cc1ccc(C(=O)C(=O)CCl)cc1